Proton affinities, calculated (gas phase, 298.15 K, ±2 kJ/mol)

CC(C)(C)c1cscc1C#N:

ion formed	atom	proton affinity (kJ/mol)
CC(C)(C)c1cscc1C#[NH+]	N	825

CC(=O)Nc1cccc(NC(=O)C[N+](=O)[O-])c1:

ion formed	atom	proton affinity (kJ/mol)
CC(=[OH+])Nc1cccc(NC(=O)C[N+](=O)[O-])c1	O	904
CC(=O)Nc1cccc(NC(=[OH+])C[N+](=O)[O-])c1	O	863

CCC(=O)C1CS1:

ion formed	atom	proton affinity (kJ/mol)
CCC(=[OH+])C1CS1	O	840
CCC(=O)C1C[SH+]1	S	826